Geometry (calculated, gas phase, Å, at the energy minimum):

**C#C[C@@H]1CNCO[C@@H]1SC, C7H11NOS**

21
C#C[C@@H]1CNCO[C@@H]1SC C7H11NOS
H -1.48 2.90 0.93
C -0.30 -0.35 -2.34
H 0.25 1.76 -0.56
H 2.45 -1.45 0.47
H -1.06 1.82 2.29
C -1.00 -0.42 -3.31
H 1.57 -0.02 -1.47
H 1.73 -0.45 2.43
N 1.48 -1.61 0.73
H -1.63 -0.47 -4.17
C 0.13 0.77 -0.14
C 0.65 -1.67 -0.46
H -0.34 -2.00 -0.18
C -1.73 1.97 1.44
S -1.63 0.58 0.30
H 1.06 -2.41 -1.16
O 0.98 0.73 0.98
H -2.76 2.01 1.79
C 0.56 -0.30 -1.16
C 1.04 -0.56 1.60
H 0.04 -0.82 1.97

Rotational constants (GHz): 1.340, 1.196, 0.731

**C#C[C@@H]1CNCS[C@@H]1C(F)F, C7H9F2NS**

20
C#C[C@@H]1CNCS[C@@H]1C(F)F C7H9F2NS
H -0.04 0.88 2.19
H 2.21 -0.80 1.41
C 1.71 0.16 1.45
F -0.65 -0.87 -2.89
H -0.27 1.03 -2.43
C 0.52 -0.35 -0.93
H 1.01 -1.33 -0.97
S 1.67 0.86 -0.24
C -0.76 -0.49 -0.09
H 2.32 0.85 2.03
H -1.36 -1.29 -0.55
C -0.43 -0.92 1.35
F 1.32 0.04 -3.11
N 0.43 -0.01 2.08
H -2.80 2.63 -0.04
H 0.07 -1.90 1.31
H -1.36 -1.05 1.90
C 0.20 0.05 -2.35
C -2.22 1.75 -0.05
C -1.56 0.74 -0.09

Rotational constants (GHz): 1.292, 0.825, 0.642

**C#C[C@@H]1CNCS[C@H]1C(F)F, C7H9F2NS**

20
C#C[C@@H]1CNCS[C@H]1C(F)F C7H9F2NS
C 2.02 1.17 -2.14
H -0.84 -2.97 0.37
C 0.35 0.36 2.01
C 1.03 0.73 -1.62
H 0.75 -1.73 -1.01
H -0.93 0.05 -1.71
C -0.70 1.27 0.05
C -1.09 -2.00 -0.05
F -1.95 -1.39 0.80
F -1.76 -2.19 -1.22
H -0.85 2.20 -0.49
H -0.62 0.02 2.38
H -1.67 0.94 0.42
N 0.16 1.52 1.19
H 2.89 1.56 -2.62
S 1.18 -1.05 1.17
H 1.06 1.87 0.87
C -0.16 0.21 -0.95
C 0.15 -1.16 -0.31
H 0.99 0.59 2.86

Rotational constants (GHz): 1.201, 0.876, 0.716

**C#C[C@@H]1CO[C@H](C(=O)OC(=O)OC)N1C(=O)OCCc1nnns1, C12H12N4O7S**

36
C#C[C@@H]1CO[C@H](C(=O)OC(=O)OC)N1C(=O)OCCc1nnns1 C12H12N4O7S
H -4.00 -0.92 0.67
C -1.28 1.26 1.98
C -2.32 0.39 1.45
H 1.49 2.71 1.17
C 2.63 -0.07 -3.39
H 1.28 -3.52 -0.19
N -2.73 -3.53 -0.14
O -0.75 3.15 -1.12
O 2.48 1.16 -2.66
H 0.52 -2.89 2.10
N -0.00 1.21 1.27
H -2.12 3.16 2.69
H 1.21 -1.82 -0.67
C 0.23 2.74 -0.59
H 3.56 0.04 -3.94
S -1.54 -1.96 -1.58
C 1.36 1.24 -1.98
O 0.47 0.43 -1.95
N -2.94 -2.76 -1.14
C -0.68 -2.74 -0.34
H 2.03 -2.05 1.65
O -0.37 3.40 1.67
H -1.11 1.02 3.03
C 0.44 2.56 0.92
O 0.28 -0.94 1.72
C -3.22 -0.29 1.04
H -2.24 2.90 0.93
C 0.85 0.16 1.19
O 1.96 0.21 0.71
H 1.80 -0.21 -4.07
O 1.39 2.40 -1.29
C -1.63 2.75 1.82
C 0.77 -2.57 -0.02
N -1.46 -3.55 0.34
H 2.69 -0.90 -2.70
C 0.97 -2.17 1.43

Rotational constants (GHz): 0.305, 0.216, 0.170